Effects of one substituent, calculated (gas phase, 298.15 K, ±0.5 kcal/mol)

Bond dissociation enthalpy:

substituent: molecule | product | bond dissociation enthalpy (kcal/mol)
- tert-butyl: CC(CCC(C)(C)C)C(N)=O | C[CH]C(N)=O + [CH2]CC(C)(C)C | 82.2
- isopropyl: CC(C)CCC(C)C(N)=O | [CH2]CC(C)C + C[CH]C(N)=O | 82.6
- methylthio: CSCCC(C)C(N)=O | [CH2]CSC + C[CH]C(N)=O | 83.6
- bromo: CC(CCBr)C(N)=O | C[CH]C(N)=O + [CH2]CBr | 82.2
- cyclopropyl: CC(CCC1CC1)C(N)=O | C[CH]C(N)=O + [CH2]CC1CC1 | 82.8
- chloro: CC(CCCl)C(N)=O | C[CH]C(N)=O + [CH2]CCl | 83.9
- amino: CC(CCN)C(N)=O | C[CH]C(N)=O + [CH2]CN | 85.2
- trifluoromethyl: CC(CCC(F)(F)F)C(N)=O | C[CH]C(N)=O + [CH2]CC(F)(F)F | 83.9
- mercapto: CC(CCS)C(N)=O | C[CH]C(N)=O + [CH2]CS | 83.2
- methyl: CCCC(C)C(N)=O | [CH2]CC + C[CH]C(N)=O | 82.7
- H: CCC(C)C(N)=O | [CH2]C + C[CH]C(N)=O | 82.3
- methylsulfonyl: CC(CCS(C)(=O)=O)C(N)=O | C[CH]C(N)=O + [CH2]CS(C)(=O)=O | 85.5

Deprotonation enthalpy:

substituent: molecule | product | deprotonation enthalpy (kcal/mol)
- methylsulfonyl: COC(=O)c1cccc(NC(=O)CS(C)(=O)=O)c1 | COC(=O)c1cccc(NC(=O)[CH-]S(C)(=O)=O)c1 | 334.7
- methylthio: COC(=O)c1cccc(NC(=O)CSC)c1 | COC(=O)c1cccc(NC(=O)[CH-]SC)c1 | 351.7
- tert-butyl: COC(=O)c1cccc(NC(=O)CC(C)(C)C)c1 | COC(=O)c1cccc(NC(=O)[CH-]C(C)(C)C)c1 | 361.4
- formyl: COC(=O)c1cccc(NC(=O)CC=O)c1 | COC(=O)c1cccc(NC(=O)[CH-]C=O)c1 | 327.0
- amino: COC(=O)c1cccc(NC(=O)CN)c1 | COC(=O)c1cccc(NC(=O)[CH-]N)c1 | 365.2
- acetamido: COC(=O)c1cccc(NC(=O)CNC(C)=O)c1 | COC(=O)c1cccc(NC(=O)[CH-]NC(C)=O)c1 | 354.6
- ethyl: CCCC(=O)Nc1cccc(C(=O)OC)c1 | CC[CH-]C(=O)Nc1cccc(C(=O)OC)c1 | 363.2
- isopropyl: COC(=O)c1cccc(NC(=O)CC(C)C)c1 | COC(=O)c1cccc(NC(=O)[CH-]C(C)C)c1 | 362.8
- hydroxy: COC(=O)c1cccc(NC(=O)CO)c1 | COC(=O)c1cccc(NC(=O)[CH-]O)c1 | 363.3
- trifluoromethyl: COC(=O)c1cccc(NC(=O)CC(F)(F)F)c1 | COC(=O)c1cccc(NC(=O)[CH-]C(F)(F)F)c1 | 346.7
- hydroxymethyl: COC(=O)c1cccc(NC(=O)CCO)c1 | COC(=O)c1cccc(NC(=O)[CH-]CO)c1 | 357.1
- methoxycarbonyl: COC(=O)CC(=O)Nc1cccc(C(=O)OC)c1 | COC(=O)[CH-]C(=O)Nc1cccc(C(=O)OC)c1 | 334.4

Proton affinity:

substituent: molecule | product | proton affinity (kcal/mol)
- methylsulfonyl: CS(=O)(=O)CN=C=S | CS(=O)(=O)CN=C=[SH+] | 182.7
- chloro: S=C=NCCl | [SH+]=C=NCCl | 181.1
- acetoxy: CC(=O)OCN=C=S | CC(=O)OCN=C=[SH+] | 187.6
- carbamoyl: NC(=O)CN=C=S | NC(=O)CN=C=[SH+] | 189.7
- methoxymethyl: COCCN=C=S | COCCN=C=[SH+] | 193.6
- ethynyl: C#CCN=C=S | C#CCN=C=[SH+] | 187.1
- oxiranyl: S=C=NCC1CO1 | [SH+]=C=NCC1CO1 | 190.4
- benzyl: S=C=NCCc1ccccc1 | [SH+]=C=NCCc1ccccc1 | 195.9
- 4-(trifluoromethyl)phenyl: FC(F)(F)c1ccc(CN=C=S)cc1 | FC(F)(F)c1ccc(CN=C=[SH+])cc1 | 189.4
- tert-butyl: CC(C)(C)CN=C=S | CC(C)(C)CN=C=[SH+] | 194.4
- hydroxy: OCN=C=S | OCN=C=[SH+] | 186.2
- cyclopropyl: S=C=NCC1CC1 | [SH+]=C=NCC1CC1 | 193.2